## Computed deprotonation enthalpies of NCc1nc(C(F)(F)F)c[nH]1 (gas phase, 298.15 K, ±0.5 kcal/mol)

| ion formed | atom | deprotonation enthalpy (kcal/mol) |
| --- | --- | --- |
| NCc1nc(C(F)(F)F)c[n-]1 | N | 335.4 |